A distorted molecule: calculated positions (bohr) and forces (hartree/bohr, ±0.00018); atoms in the order of the SMILES, hydrogens last

# NC(=O)c1cccc(/C=C/B(O)O)c1

Energy above the relaxed shape: 0.0168 hartree

Positions:
N1 5.510 -3.111 -2.701
C2 4.900 -4.255 -0.440
O3 6.320 -5.687 0.605
C4 2.411 -3.370 0.689
C5 1.376 -4.930 2.486
C6 -1.007 -4.317 3.485
C7 -2.188 -2.110 2.809
C8 -1.116 -0.476 0.987
C9 -2.427 1.820 0.380
C10 -1.492 3.852 -0.980
B11 -3.079 6.291 -1.578
O12 -5.516 6.402 -0.734
O13 -1.852 8.177 -2.834
C14 1.239 -1.151 0.007
H15 4.199 -2.349 -3.860
H16 7.083 -3.838 -3.560
H17 2.370 -6.690 3.084
H18 -1.901 -5.519 4.939
H19 -3.953 -1.616 3.660
H20 -4.284 2.091 1.120
H21 0.387 3.698 -1.758
H22 -6.349 7.908 -1.131
H23 -2.744 9.538 -3.150
H24 2.101 0.106 -1.428

Forces:
N1 0.0129 -0.0100 -0.0082
C2 -0.0138 0.0312 -0.0123
O3 0.0055 -0.0126 0.0072
C4 0.0254 -0.0130 -0.0056
C5 -0.0154 -0.0257 0.0198
C6 0.0092 -0.0165 0.0182
C7 0.0042 0.0091 -0.0160
C8 0.0045 -0.0181 0.0190
C9 0.0157 0.0496 -0.0274
C10 -0.0186 -0.0238 0.0111
B11 0.0113 -0.0157 0.0099
O12 0.0121 -0.0178 0.0021
O13 0.0541 -0.0871 0.0190
C14 -0.0037 0.0212 -0.0245
H15 0.0018 -0.0039 0.0069
H16 -0.0123 0.0061 0.0065
H17 -0.0088 0.0190 -0.0080
H18 0.0081 0.0062 -0.0115
H19 -0.0086 0.0025 0.0024
H20 -0.0115 -0.0044 0.0060
H21 0.0042 0.0018 -0.0005
H22 -0.0140 0.0212 -0.0045
H23 -0.0575 0.0908 -0.0217
H24 -0.0049 -0.0100 0.0123

Bond to hydrogen, length, relaxed length, force on H away from its neighbour:
N1–H15 1.909 1.895 -0.0070
N1–H16 1.934 1.898 -0.0152
C5–H17 2.108 2.041 -0.0223
C6–H18 2.088 2.041 -0.0150
C7–H19 2.021 2.046 0.0091
C9–H20 2.017 2.051 0.0122
C10–H21 2.040 2.049 0.0039
O12–H22 1.766 1.806 0.0257
O13–H23 1.658 1.809 0.1096
C14–H24 2.093 2.045 -0.0165